**Tautomeric equilibria, computed (isolated molecules, 298.15 K, ±1.7 kJ/mol)**

tautomer A	tautomer B	ΔH (A to B) (kJ/mol)	ΔG (A to B) (kJ/mol)	B at equilibrium (%)
CC(C)CC=CC(N)=O	CC(C)CC=CC(=N)O	37.2	38.2	<1
C=C(C)C(=N)CC(N)=O	C=C(C)C(N)=CC(=N)O	39.1	41.9	<1
C=C(C)C(=N)CC(N)=O	C=C(C)C(=N)C=C(N)O	30.9	34.5	<1
C=C(C)C(=N)CC(N)=O	C=C(C)C(N)=CC(N)=O	-20.2	-19.0	>99
C=C(C)C(=N)CC(N)=O	C=C(C)C(=N)CC(=N)O	55.7	56.5	<1
C#CCNC(=O)C(CCl)Cc1ccccc1	C#CCNC(O)=C(CCl)Cc1ccccc1	100.5	101.8	<1
C#CCNC(=O)C(CCl)Cc1ccccc1	C#CCN=C(O)C(CCl)Cc1ccccc1	63.7	67.7	<1